# Conformers (computed, isolated molecules, atoms numbered as in the SMILES, hydrogens last, ±0.4 kJ/mol)

## COc1ccc(/C=C/N=[N+]=[N-])cc1

| conformer | shape | ΔE (kJ/mol) |
| --- | --- | --- |
| 1 | C1-O2-C3-C4 -180°; C5-C6-C7-C8 8°; C7-C8-N9-N10 -179° | 0.0 |
| 2 | C1-O2-C3-C4 0°; C5-C6-C7-C8 16°; C7-C8-N9-N10 -178° | 0.9 |

## COc1ccc(/C=C\N=[N+]=[N-])cc1

| conformer | shape | ΔE (kJ/mol) |
| --- | --- | --- |
| 1 | C1-O2-C3-C4 180°; C5-C6-C7-C8 -179°; C7-C8-N9-N10 -180° | 0.0 |
| 2 | C1-O2-C3-C4 1°; C5-C6-C7-C8 -180°; C7-C8-N9-N10 -180° | 0.2 |

## CP(C)/C=C/N=[N+]=[N-]

| conformer | shape | ΔE (kJ/mol) |
| --- | --- | --- |
| 1 | C1-P2-C4-C5 -129°; C4-C5-N6-N7 180° | 0.0 |
| 2 | C1-P2-C4-C5 -52°; C4-C5-N6-N7 -180° | 14.4 |